## Reaction thermochemistry, calculated (gas phase, 298.15 K, machine-learned potential, ±0.7 kcal/mol)

reaction: heat of reaction (kcal/mol) | ΔG (kcal/mol) | log10 K
O=C(O)C(C(=O)O)C(F)(F)F + methane (C) → CC(C(=O)O)C(=O)O + fluoroform (FC(F)F): -0.3 | -2.2 | 1.6
O=C(O)C(C(=O)O)C(F)(F)F → O=C(O)CC(F)(F)F + carbon dioxide (O=C=O): -14.8 | -26.1 | 19.1
O=C(O)C(C(=O)O)C(F)(F)F + methylamine (CN) → CNC(=O)C(C(=O)O)C(F)(F)F + water (O): -11.8 | -11.1 | 8.2
O=C(O)C(C(=O)O)C(F)(F)F + methanol (CO) → COC(=O)C(C(=O)O)C(F)(F)F + water (O): -6.5 | -5.2 | 3.8
OC1C=CC2=CC=CC21 + water (O) → OC1CC2=CC=CC2C1O: -10.3 | 0.9 | -0.7
OC1C=CC2=CC=CC21 + chlorine (ClCl) → OC1(Cl)C=CC2=CC=CC21 + hydrogen chloride (Cl): -33.3 | -32.6 | 23.9
OC1C=CC2=CC=CC21 + hydrogen chloride (Cl) → OC1C=CC2=CC(Cl)CC21: -14.7 | -4.1 | 3.0
COC(=O)CC(C)C=[N+]=[N-] + chlorine (ClCl) → COC(=O)CC(C=[N+]=[N-])CCl + hydrogen chloride (Cl): -28.8 | -27.9 | 20.5
COC(=O)CC(C)C=[N+]=[N-] + methane (C) → CCC(=O)OC + CCC=[N+]=[N-]: 4.4 | 1.4 | -1.1
COC(=O)CC(C)C=[N+]=[N-] + water (O) → CC(C=[N+]=[N-])CC(=O)O + methanol (CO): 4.6 | 3.4 | -2.5
COC(=O)CC(C)C=[N+]=[N-] + water (O) → COC(=O)CC(C)CO + nitrogen (N#N): -58.7 | -57.2 | 41.9
C#CCC=NCS + hydrogen ([H][H]) → C#CCCNCS: -24.1 | -15.0 | 11.0
C#CCC=NCS + hydrogen ([H][H]) → C=CCC=NCS: -41.0 | -32.2 | 23.6
C#CCC=NCS + methane (C) → acetylene (C#C) + CCC=NCS: 5.3 | 5.3 | -3.9
C#CCC=NCS + methane (C) → propyne (C#CC) + CC=NCS: 0.2 | -1.1 | 0.8
c1cc2sccc2nn1 + nitric acid (O[N+](=O)[O-]) → O=[N+]([O-])c1cnnc2ccsc12 + water (O): -26.8 | -25.3 | 18.6
c1cc2sccc2nn1 + chlorine (ClCl) → Clc1cc2nnccc2s1 + hydrogen chloride (Cl): -25.4 | -25.1 | 18.4
c1cc2sccc2nn1 + nitric acid (O[N+](=O)[O-]) → O=[N+]([O-])c1cc2sccc2nn1 + water (O): -25.8 | -24.5 | 18.0
c1cc2sccc2nn1 + chlorine (ClCl) → Clc1cc2sccc2nn1 + hydrogen chloride (Cl): -28.5 | -28.1 | 20.6
CC(C)c1cc(N(C)C)no1 + nitric acid (O[N+](=O)[O-]) → CC(C)c1onc(N(C)C)c1[N+](=O)[O-] + water (O): -24.0 | -21.9 | 16.1
CC(C)c1cc(N(C)C)no1 + chlorine (ClCl) → CC(C)c1onc(N(C)C)c1Cl + hydrogen chloride (Cl): -24.6 | -24.0 | 17.6
CC(C)c1cc(N(C)C)no1 + chlorine (ClCl) → CC(CCl)c1cc(N(C)C)no1 + hydrogen chloride (Cl): -27.8 | -27.4 | 20.1
CC(C)c1cc(N(C)C)no1 + methane (C) → propane (CCC) + Cc1cc(N(C)C)no1: 4.0 | 1.8 | -1.3
COC(=O)COCOCS(C)=O + chlorine (ClCl) → COC(=O)COCOC(Cl)S(C)=O + hydrogen chloride (Cl): -32.4 | -31.7 | 23.2
COC(=O)COCOCS(C)=O + chlorine (ClCl) → COC(=O)COCOCS(=O)CCl + hydrogen chloride (Cl): -22.7 | -21.3 | 15.6
COC(=O)COCOCS(C)=O + water (O) → methanol (CO) + CS(=O)COCOCC(=O)O: 4.0 | 3.6 | -2.6
COC(=O)COCOCS(C)=O + methane (C) → methyl acetate (COC(C)=O) + COCOCS(C)=O: 1.5 | -2.1 | 1.6
CSC=C(C1CC1)S(C)(=O)=O + hydrogen chloride (Cl) → CSCC(Cl)(C1CC1)S(C)(=O)=O: -9.3 | 2.7 | -2.0
CSC=C(C1CC1)S(C)(=O)=O + water (O) → CSCC(O)(C1CC1)S(C)(=O)=O: -12.3 | 0.4 | -0.3
CSC=C(C1CC1)S(C)(=O)=O + water (O) → CSC(O)C(C1CC1)S(C)(=O)=O: -8.2 | 4.1 | -3.0
CSC=C(C1CC1)S(C)(=O)=O + hydrogen peroxide (OO) → CS(=O)C=C(C1CC1)S(C)(=O)=O + water (O): -45.4 | -43.4 | 31.8